**Reaction enthalpies from bond strengths, calculated (gas phase, 298.15 K, bond dissociation enthalpies in kcal/mol, machine-learned potential, ±0.5 kcal/mol)**

BrCCOc1c[nH]nn1 + [H][H] (hydrogen) -> OCCBr + c1c[nH]nn1
Broken: O-C in BrCCOc1c[nH]nn1 107.9, H-H in [H][H] (hydrogen) 104.1
Formed: O-H in OCCBr 106.6, C-H in c1c[nH]nn1 120.0
ΔH = 212.0 - 226.6 = -14.6 kcal/mol

BrCCc1nn[nH]n1 + OO (hydrogen peroxide) -> OCCBr + Oc1nn[nH]n1
Broken: C-C in BrCCc1nn[nH]n1 111.7, O-O in OO (hydrogen peroxide) 50.1
Formed: C-O in OCCBr 93.0, C-O in Oc1nn[nH]n1 121.9
ΔH = 161.8 - 214.9 = -53.1 kcal/mol